Distorted molecules: calculated positions (Å) and forces (meV/Å, ±9); atoms in the order of the SMILES, hydrogens last

CC(C)(C)C(=O)CC(=O)c1cccs1

Energy above the relaxed shape: 1548 meV

28
positions, forces
C 2.563 0.666 0.644 -30 12 12
C 1.752 -0.218 -0.303 -19 12 1
C 2.670 -1.199 -1.022 13 -15 0
C 1.037 0.660 -1.343 -3 -21 -12
C 0.667 -1.006 0.432 -12 -62 -35
O 0.299 -2.091 0.035 40 41 16
C 0.007 -0.400 1.670 -38 19 20
C -0.841 0.821 1.355 157 -286 56
O -0.497 1.939 1.689 -134 -104 -95
C -2.088 0.594 0.619 1443 5424 1505
C -2.720 -0.397 0.136 5283 -12206 1567
C -3.843 -0.393 -0.529 -4113 1673 -2206
C -4.197 0.929 -0.583 -835 980 -385
S -3.070 1.942 0.199 -462 1234 -136
H 1.945 1.423 1.127 15 -13 -9
H 3.337 1.179 0.074 11 7 -7
H 3.056 0.073 1.415 1 -3 4
H 3.177 -1.853 -0.313 2 3 3
H 2.110 -1.825 -1.713 -7 -2 -3
H 3.426 -0.646 -1.580 2 8 -4
H 0.394 1.408 -0.879 1 5 1
H 1.786 1.187 -1.934 -2 2 1
H 0.436 0.048 -2.015 7 12 11
H 0.761 -0.085 2.388 2 8 -4
H -0.613 -1.181 2.104 -22 5 -22
H -2.151 -1.549 0.307 -1591 3233 -453
H -4.427 -1.187 -0.966 304 -105 167
H -5.072 1.355 -1.046 -15 139 7

CC(C)(C)/C=C/OCC1CC1

Energy above the relaxed shape: 10878 meV

29
positions, forces
C -1.519 1.231 2.370 4654 6532 3210
C -0.987 1.843 1.116 9108 -3716 3284
C -1.829 2.493 0.365 -11442 2928 -7496
C 0.189 3.004 1.379 -1823 48 -1953
C -0.327 0.639 0.306 2565 4032 919
C 0.991 0.746 -0.120 -10086 -10301 -2078
O 1.430 -0.464 -0.966 -950 1584 1241
C 0.484 -1.559 -1.266 6530 -1949 6429
C 1.500 -2.509 -2.042 -10372 -717 8751
C 0.790 -4.154 -1.872 860 3516 2757
C 2.133 -3.506 -1.449 -10450 -1181 12516
H -1.928 2.238 2.987 1045 -2963 -906
H -0.649 0.706 2.853 -1133 707 124
H -2.258 0.629 2.239 -4724 -3803 -1013
H -2.810 1.771 -0.133 2154 1287 1903
H -2.423 3.356 0.726 451 -489 757
H -1.647 2.831 -0.633 1667 252 -525
H 0.507 3.389 0.369 -652 -497 534
H 1.137 2.642 1.726 88 -49 1377
H -0.337 3.912 1.803 1071 -1230 374
H -1.049 -0.142 0.185 364 -590 -583
H 1.788 1.215 -0.160 6693 5532 509
H -0.037 -1.894 -0.143 1933 -41 -2866
H -0.297 -1.185 -1.674 -4930 2190 -3845
H 1.693 -2.074 -2.804 2654 4423 -9871
H -0.169 -4.357 -1.245 2345 760 -1264
H 1.000 -4.467 -2.777 -394 -2512 -4326
H 2.148 -3.556 -0.162 154 747 -3486
H 2.941 -3.724 -1.686 12620 -4500 -4471